Bonds broken and formed, computed (gas phase, 298.15 K, bond dissociation enthalpies in kcal/mol, machine-learned potential, ±0.5 kcal/mol)

N#Cc1cc[nH]c(=O)c1 + hydrogen peroxide (OO) -> O=c1cc(O)cc[nH]1 + N#CO: ΔH -51.0 kcal/mol
  broken: C-C in N#Cc1cc[nH]c(=O)c1 129.3, O-O in hydrogen peroxide (OO) 50.1
  formed: C-O in O=c1cc(O)cc[nH]1 112.8, C-O in N#CO 117.6